Geometry, computed (gas phase, Å, at the energy minimum)

C1CC[C@H]2C[C@@H]3CCCO[C@H]3[C@H]2CC1, C13H22O:

Rotational constants (GHz): 1.449, 0.454, 0.378

36
C13H22O
H -1.2493 -1.3875 -2.7869
C -1.0314 0.3088 0.8762
H -2.7040 1.4799 2.4613
C 0.3039 0.7686 1.4339
H -2.8495 2.9233 1.4431
H 0.7646 1.4174 0.6808
H -1.5121 -0.3180 1.6468
C -0.6642 -0.5810 -0.3104
C -0.4723 0.2206 -1.5982
C -0.9162 2.6828 2.3917
C 1.0550 -0.5523 1.4996
H -0.3248 0.9095 3.4750
H -1.1963 3.2232 3.2976
H 2.2511 -2.7947 -2.4061
H 2.1891 -0.5710 -0.9829
C -2.1765 2.1233 1.7442
H -0.4606 3.4022 1.7077
C 0.5863 -1.3410 0.2400
C 1.3707 -2.2657 -2.0360
H -0.6935 -0.0165 -3.7198
H 1.0176 1.9822 3.0921
H -1.4727 -1.2911 -0.4989
H -1.3070 0.9181 -1.6657
C 0.0855 1.5693 2.7031
H 2.1380 -0.4270 1.5159
H 0.7727 -1.9185 -4.0675
H 2.5078 -2.1061 -0.2149
O -1.8993 1.3766 0.5668
H 0.4331 0.8322 -1.5517
H 0.2620 -2.3373 0.5489
C 1.7369 -1.5384 -0.7418
H 0.7753 -1.0841 2.4119
H 0.6195 -3.0329 -1.8219
C 0.8716 -1.3446 -3.1433
H 1.6389 -0.5870 -3.3316
C -0.4500 -0.6431 -2.8591

C1CC[C@H]2C[C@H]3CCCO[C@H]3C[C@H]2NC1, C13H23NO:

Rotational constants (GHz): 1.223, 0.412, 0.370

38
C13H23NO
C -0.5475 0.1735 -1.8313
H 0.7979 3.9541 -1.4847
H 0.7915 -3.8340 -0.5052
H -1.2301 -3.2899 0.4661
C 1.4486 -3.2547 0.1482
C -0.5892 1.4830 -1.0617
H -1.5567 -0.0206 -2.2027
H -1.3099 4.0542 -0.3922
C 0.7388 3.3630 -0.5646
H -2.0656 -1.2111 -0.1698
C -0.9019 2.6088 1.1508
C 0.6399 -2.8076 1.3674
H -1.7315 2.8920 1.7985
H -0.2220 -1.9224 -1.6484
H 1.7290 -0.1145 -1.0101
H -0.2334 4.6522 0.8522
C -0.8066 -2.4447 1.0186
H 2.2462 -3.9350 0.4512
C -1.0359 -1.1670 0.2078
H 1.6521 3.5265 0.0064
C -0.1080 -1.0338 -1.0113
H 3.0524 -1.8610 -0.2059
H -2.3501 1.3644 0.1250
H -1.1439 2.2024 -1.6776
O 0.7365 1.9753 -0.8934
H 0.6055 -3.6314 2.0831
H 0.1003 0.3019 -2.7010
C -0.4829 3.7708 0.2610
H -0.0639 2.3497 1.8023
N 1.2754 -0.9016 -0.5714
H 0.1457 0.1679 1.3802
H 2.2622 -2.4442 -1.6704
C -1.2694 1.3722 0.3090
H -1.3868 -2.3630 1.9419
C 2.0808 -2.1042 -0.6394
C -0.8934 0.0914 1.0550
H -1.5140 0.0122 1.9521
H 1.1401 -1.9748 1.8645

C1CC[C@H]2C[C@H]3CCN[C@H]3C[C@H]2CC1, C13H23N:

Rotational constants (GHz): 1.704, 0.391, 0.343

37
C13H23N
H -3.2776 -2.6319 0.0111
H -4.7042 -0.6486 -0.1432
C -0.5799 0.8142 -0.2091
H -3.0818 1.1057 0.6828
H 0.6003 1.8474 -1.6978
C 1.8972 1.1191 -0.1329
H 4.3559 1.5257 0.8200
H 3.4537 1.5252 -1.4244
H -1.7612 2.0884 -1.4237
C 3.3183 -0.3305 1.2248
H -2.9712 -1.5045 1.3130
H 3.6627 -0.2831 2.2563
H -3.9032 1.4993 -0.8103
C 4.1086 0.5894 0.2993
H -0.5657 1.6089 0.5468
H 1.5198 0.6608 1.9545
C -3.6741 -0.6000 -0.5035
H -3.7073 -0.8547 -1.5672
H -1.7688 0.4303 -1.9661
N 3.1606 0.7923 -0.7919
H 0.9223 -1.7443 1.5714
H -0.9853 -0.3579 1.5488
C -2.8542 -1.6501 0.2345
C -0.5527 -0.5353 0.5585
C -1.3595 -1.6700 -0.0815
C -3.1602 0.8294 -0.3736
C 0.8945 -1.0057 0.7664
H 3.4169 -1.3607 0.8816
H -1.1947 -1.6867 -1.1636
C 1.8560 0.1330 1.0596
H -0.9525 -2.6115 0.2967
C -1.8169 1.0564 -1.0694
H 1.2409 -1.5201 -0.1358
H 0.8282 0.1065 -1.6927
C 0.6897 0.9758 -1.0449
H 5.0329 0.1435 -0.0637
H 1.9124 2.1442 0.2690